Isomers (calculated, gas phase, 298.15 K):

C12H20N2O2S (±1.1 kJ/mol):

isomer: enthalpy above the lowest of these (kJ/mol)
- CC(C)(C)[C@@H](Cc1cnsn1)[C@H]1CCOCO1: 0.0
- CC(C)(C)[C@@H](Cc1cnsn1)[C@@H]1CCOCO1: 9.3

C14H14O2S (±3 kJ/mol):

- CS(=O)(=O)c1ccc(Cc2ccccc2)cc1: 0.0
- CS(=O)(=O)c1cccc2ccc(C3CC3)cc12: 60.3
- COc1ccc(/C=C/[C@@H](O)c2cccs2)cc1: 100.9

C12H22NO3PS (±1.2 kJ/mol):

- C[P@@](CS(C)(=O)=O)[C@@H]1CCC[C@H](CCO)[C@@H]1C#N: 0.0
- C[P@@](CS(C)(=O)=O)[C@@H]1CCC[C@@H](CCO)[C@@H]1C#N: 13.7
- C[P@@](CS(C)(=O)=O)[C@@H]1CCC[C@H](CCO)[C@H]1C#N: 16.7
- C[P@@](CS(C)(=O)=O)[C@@H]1CCC[C@@H](CCO)[C@H]1C#N: 23.1